A distorted molecule, calculated positions (Å) and forces (eV/Å, ±0.009). Atoms in the order of the SMILES, hydrogens last

# NCNC(=O)NB(O)O

Energy above the relaxed shape: 2.150 eV

atom x y z Fx Fy Fz
N1 1.776 -1.817 -1.516 1.750 1.611 -2.233
C2 0.404 -1.758 -1.578 -1.465 -5.569 8.609
N3 -0.397 -0.751 -1.033 -0.750 2.103 -2.013
C4 -0.199 -0.113 0.151 0.427 -0.144 0.381
O5 0.523 -0.593 1.022 -0.006 0.050 -0.154
N6 -0.856 1.083 0.318 -0.124 -0.129 -0.097
B7 -0.758 1.898 1.512 -0.021 -0.002 0.086
O8 -1.491 3.048 1.503 0.010 0.004 -0.002
O9 0.011 1.541 2.562 0.002 -0.001 -0.026
H10 1.986 -1.168 -2.262 1.633 0.174 -0.178
H11 2.193 -1.464 -0.665 -0.420 -0.008 0.129
H12 0.195 -2.657 -0.510 0.202 1.644 -2.609
H13 -0.083 -2.389 -2.231 -0.801 -0.482 -2.227
H14 -0.824 -0.248 -1.789 -0.467 0.766 0.352
H15 -1.472 1.381 -0.419 0.026 0.002 -0.006
H16 -1.386 3.534 2.322 0.002 -0.016 -0.024
H17 0.427 0.685 2.364 0.002 -0.003 0.013

Bond to hydrogen, length, relaxed length, force on H away from its neighbour:
N1–H10 1.011 1.011 0.582
N1–H11 1.011 1.011 -0.067
C2–H12 1.412 1.086 -3.051
C2–H13 1.030 1.087 2.085
N3–H14 1.003 1.003 0.318
N6–H15 1.006 1.006 -0.011
O8–H16 0.958 0.958 -0.028
O9–H17 0.972 0.972 0.001